## Isomers, computed (gas phase, 298.15 K)

### C5H8BN3O3S (±0.01 eV)

| isomer | relative enthalpy (eV) |
| --- | --- |
| COB(O/C(C)=C/O)c1nnsn1 | 0.176 |
| COB(O/C(C)=C\O)c1nnsn1 | 0.000 |

### C10H13NO (±0.02 eV)

| isomer | relative enthalpy (eV) |
| --- | --- |
| C#CC/C(=C/C=C)C(=O)N(C)C | 3.511 |
| C=CC(C=C)OC/C=C/CC#N | 3.422 |
| C=C[C@H](OC/C=C/C#N)C(=C)C | 3.212 |
| CC[C@H](Cc1ccccc1)N=O | 2.925 |
| COC[C@H]1C[C@@H]1c1ccncc1 | 2.347 |
| C=CCNc1cccc(CO)c1 | 1.798 |
| N#C[C@H]1CCC(=O)[C@H](C2CC2)C1 | 1.720 |
| c1ccc(N2CCOCC2)cc1 | 1.565 |
| c1[nH]cc2c1C[C@H]1OCCC[C@@H]21 | 1.445 |
| CC(C)(C)c1cncc(C=O)c1 | 0.977 |
| CCCC(=O)Cc1ccncc1 | 0.931 |
| CC(C)c1ccc(C(N)=O)cc1 | 0.000 |

### C20H20ClN3 (±0.015 eV)

| isomer | relative enthalpy (eV) |
| --- | --- |
| C#C[C@H]1CCC[C@H](N(C)c2nccc3cc(Cl)ccc23)[C@H](C#N)C1 | 0.019 |
| C#C[C@H]1CCC[C@H](N(C)c2nccc3cc(Cl)ccc23)[C@@H](C#N)C1 | 0.012 |
| C#C[C@H]1CCC[C@@H](N(C)c2nccc3cc(Cl)ccc23)[C@@H](C#N)C1 | 0.001 |
| C#C[C@H]1CCC[C@@H](N(C)c2nccc3cc(Cl)ccc23)[C@H](C#N)C1 | 0.000 |

### C16H24N4 (±0.013 eV)

| isomer | relative enthalpy (eV) |
| --- | --- |
| CN(C)[C@H]1CC[C@]2(/N=N/c3cccnc3)CCCC[C@@H]12 | 0.210 |
| CN(C)[C@H]1CC[C@@]2(/N=N/c3cccnc3)CCCC[C@@H]12 | 0.156 |
| CN(C)[C@H]1CC[C@]2(/N=N/c3cccnc3)CCCC[C@H]12 | 0.000 |

### C9H13NO3 (±0.01 eV)

| isomer | relative enthalpy (eV) |
| --- | --- |
| C=C[C@H](OC/C=C\C1CC1)[N+](=O)[O-] | 0.020 |
| C=C[C@H](OC/C=C/C1CC1)[N+](=O)[O-] | 0.000 |

### C15H17NO (±0.012 eV)

| isomer | relative enthalpy (eV) |
| --- | --- |
| CC(=O)N[C@@H]1C=C[C@H](c2ccc(C)cc2)C=C1 | 0.007 |
| CC(=O)N[C@@H]1C=C[C@@H](c2ccc(C)cc2)C=C1 | 0.000 |

### C5H4F3NO3 (±0.01 eV)

| isomer | relative enthalpy (eV) |
| --- | --- |
| C=C(/C=C\[N+](=O)[O-])OC(F)(F)F | 0.318 |
| C=C(/C=C/[N+](=O)[O-])OC(F)(F)F | 0.000 |

### C13H23N3O4S (±0.013 eV)

| isomer | relative enthalpy (eV) |
| --- | --- |
| NC(=O)[C@]12C[C@]1(S(N)(=O)=O)CN(CO)C[C@@H]2CC1CCC1 | 1.809 |
| NC(=O)[C@]12C[C@@]1(S(N)(=O)=O)CN(CO)C[C@H]2CC1CCC1 | 0.008 |
| NC(=O)[C@]12C[C@@]1(S(N)(=O)=O)CN(CO)C[C@@H]2CC1CCC1 | 0.000 |